Calculated conformers (gas phase, atoms numbered as in the SMILES, hydrogens last, machine-learned potential, ±0.1 kcal/mol)

**C=CS(=O)(=O)CCCC**

conformer  shape                                                                    relative energy (kcal/mol)
1          C1-C2-S3-O4 -1°; C2-S3-C6-C7 -68°; S3-C6-C7-C8 -177°; C6-C7-C8-C9 -180°  0.00
2          C1-C2-S3-O4 1°; C2-S3-C6-C7 68°; S3-C6-C7-C8 -179°; C6-C7-C8-C9 -64°     0.49
3          C1-C2-S3-O4 -2°; C2-S3-C6-C7 -68°; S3-C6-C7-C8 -174°; C6-C7-C8-C9 -63°   0.49
4          C1-C2-S3-O4 0°; C2-S3-C6-C7 -69°; S3-C6-C7-C8 -82°; C6-C7-C8-C9 179°     0.72
5          C1-C2-S3-O4 0°; C2-S3-C6-C7 172°; S3-C6-C7-C8 72°; C6-C7-C8-C9 174°      0.99

**CO[C@@H]1COC[C@H]1C(N)=O**

conformer  shape                                                                                   relative energy (kcal/mol)
1          C1-O2-C3-C4 -167°; C6-C7-C8-N9 37°; C7-C8-N9-H20 178°; hydrogen bond N9-H···O5 2.12 Å   0.00
2          C1-O2-C3-C4 -70°; C6-C7-C8-N9 175°; C7-C8-N9-H20 -176°; hydrogen bond N9-H···O2 2.26 Å  1.35
3          C1-O2-C3-C4 -78°; C6-C7-C8-N9 39°; C7-C8-N9-H20 -9°; hydrogen bond N9-H···O5 2.08 Å     1.41
4          C1-O2-C3-C4 -165°; C6-C7-C8-N9 -74°; C7-C8-N9-H20 12°                                   2.99
5          C1-O2-C3-C4 -171°; C6-C7-C8-N9 -109°; C7-C8-N9-H20 175°                                 3.11